Conformers, computed (gas phase, atoms numbered as in the SMILES, hydrogens last, machine-learned potential, ±0.004 eV)

**Cc1ccc(C[C@](N)(C#N)[S@](C)=O)cc1**

conformer: shape | energy above the lowest (eV)
1: C4-C5-C6-C7 -89°; C5-C6-C7-N8 -50°; C6-C7-N8-H23 -82°; C6-C7-S11-C12 160° | 0.000
2: C4-C5-C6-C7 -97°; C5-C6-C7-N8 61°; C6-C7-N8-H23 -157°; C6-C7-S11-C12 176° | 0.006
3: C4-C5-C6-C7 -72°; C5-C6-C7-N8 178°; C6-C7-N8-H23 59°; C6-C7-S11-C12 76° | 0.040
4: C4-C5-C6-C7 86°; C5-C6-C7-N8 57°; C6-C7-N8-H23 65°; C6-C7-S11-C12 55° | 0.048
5: C4-C5-C6-C7 -91°; C5-C6-C7-N8 65°; C6-C7-N8-H23 174°; C6-C7-S11-C12 -58° | 0.049

**Cc1ccc(C[C@](N)(C#N)c2ccccc2)cc1**

1: C4-C5-C6-C7 -94°; C5-C6-C7-N8 57°; C6-C7-N8-H26 -178°; C6-C7-C11-C12 -84° | 0.000
2: C4-C5-C6-C7 -89°; C5-C6-C7-N8 -179°; C6-C7-N8-H26 -179°; C6-C7-C11-C12 98° | 0.009
3: C4-C5-C6-C7 -89°; C5-C6-C7-N8 -179°; C6-C7-N8-H26 -61°; C6-C7-C11-C12 96° | 0.010
4: C4-C5-C6-C7 85°; C5-C6-C7-N8 -67°; C6-C7-N8-H26 178°; C6-C7-C11-C12 -89° | 0.063
5: C4-C5-C6-C7 -93°; C5-C6-C7-N8 -66°; C6-C7-N8-H26 179°; C6-C7-C11-C12 -90° | 0.064

**Cc1ccc(C[C@](N)(C#N)c2ccco2)cc1**

1: C4-C5-C6-C7 85°; C5-C6-C7-N8 59°; C6-C7-N8-H25 -57°; C6-C7-C11-C12 -108° | 0.000
2: C4-C5-C6-C7 -93°; C5-C6-C7-N8 179°; C6-C7-N8-H25 -62°; C6-C7-C11-C12 119° | 0.019
3: C4-C5-C6-C7 -84°; C5-C6-C7-N8 -61°; C6-C7-N8-H25 180°; C6-C7-C11-C12 -120° | 0.034
4: C4-C5-C6-C7 -85°; C5-C6-C7-N8 -61°; C6-C7-N8-H25 -180°; C6-C7-C11-C12 -121° | 0.035
5: C4-C5-C6-C7 -88°; C5-C6-C7-N8 -174°; C6-C7-N8-H25 -59°; C6-C7-C11-C12 -88° | 0.052